## Geometry (computed, gas phase, Å, at the energy minimum)

### C[C@@H]1CC[C@H]2CCS[C@@]2(N(C)CO)CO1, C11H21NO2S

36
C[C@@H]1CC[C@H]2CCS[C@@]2(N(C)CO)CO1
H 0.5139 -1.5505 -1.6751
C 0.4195 0.5081 -0.9674
H -0.0994 3.0945 -0.0555
H -1.6371 3.5550 0.6807
C 1.3765 -2.6379 2.2863
H -1.2494 -1.7386 -0.3417
C -0.8998 0.5172 -3.0367
O 0.3290 1.4097 2.2301
H 0.2667 -2.9612 0.4781
H 0.0459 2.2507 -2.2072
H -2.2261 -0.8974 0.8584
C -1.0616 1.4053 1.9355
C -1.1620 2.8367 0.0152
H -1.4790 2.2832 2.4227
H 0.5942 0.4886 2.1393
H -1.5176 0.5171 2.3660
H -1.6221 2.9293 -0.9657
C -1.0075 0.3967 -0.3331
C 0.2663 1.1931 -2.3296
H 1.8127 -1.8100 2.8458
S -2.1845 0.3752 -1.7663
C -1.2413 -0.9335 0.3916
H 0.6366 -3.1271 2.9158
H 2.2737 -0.6842 0.6703
H -0.6279 -0.4646 -3.4212
O -0.2933 -1.2245 1.4132
N -1.4051 1.5033 0.5393
H 2.4828 -2.2026 -0.1855
C 1.7413 -1.4525 0.1006
H 2.1682 -3.3488 2.0541
H 1.0203 1.1279 -0.2985
H -1.2937 1.1143 -3.8566
H 1.9842 -0.6292 -1.8435
H 1.1854 1.1113 -2.9124
C 1.1543 -0.8273 -1.1620
C 0.7360 -2.1273 1.0148

Rotational constants (GHz): 0.771, 0.491, 0.390

### CC(=O)Oc1csc(OC(C)=O)n1, C7H7NO4S

20
CC(=O)Oc1csc(OC(C)=O)n1
O -1.7663 1.3335 -1.3766
N -0.5161 -0.1477 -0.0836
S -0.2283 2.3126 0.5854
O 2.0866 -0.5878 3.0536
C -0.8788 1.0535 -0.3794
H -1.8874 1.7879 -4.6234
C 1.6488 -1.4918 2.3990
C 0.3405 -0.1003 0.9795
C 1.9553 -2.9454 2.5827
H 2.6696 -3.0608 3.3892
C -1.2243 1.4316 -2.6466
C 0.6256 1.1290 1.4945
O -0.0507 1.3852 -2.8511
O 0.7803 -1.3391 1.3633
C -2.3196 1.5960 -3.6486
H -2.9751 2.4108 -3.3517
H 2.3556 -3.3553 1.6582
H 1.0380 -3.4832 2.8122
H -2.9131 0.6842 -3.6754
H 1.2594 1.3871 2.3189

Rotational constants (GHz): 1.762, 0.348, 0.310

### C=CO[C@@H](/C=C/N)SC, C6H11NOS

20
C=CO[C@@H](/C=C/N)SC
H -2.5804 0.4899 1.1095
H -0.0162 1.8706 -1.1715
C 0.6489 2.2387 -0.3941
S -0.0328 1.8633 1.2292
O -1.0250 -0.3362 0.0111
H 0.7705 -1.4275 -1.0249
H -4.2753 -0.0233 -0.5746
H -0.5940 -0.2580 2.0251
H -2.9734 -0.7677 -1.6767
H 1.6369 1.8012 -0.5107
C -0.1641 0.0471 1.0655
C -2.3369 -0.0093 0.1802
H 0.7157 3.3217 -0.4600
C 1.1659 -0.5898 0.8564
H 1.8903 -0.4161 1.6429
N 2.7677 -1.7745 -0.5183
C -3.2453 -0.2861 -0.7498
C 1.4984 -1.2761 -0.2411
H 2.7752 -2.6083 -1.0796
H 3.3738 -1.8597 0.2812

Rotational constants (GHz): 1.556, 0.974, 0.704